## Effects of one substituent (computed, gas phase, 298.15 K, from a machine-learned potential, ±2 kJ/mol)

### Bond dissociation enthalpy

substituent: molecule; product; bond dissociation enthalpy (kJ/mol)
- vinyl: C=CCC(C)CO; [CH2]C=C + C[CH]CO; 311
- amino: CC(CN)CO; C[CH]CO + [CH2]N; 352
- benzyl: CC(CO)CCc1ccccc1; C[CH]CO + [CH2]Cc1ccccc1; 371
- bromo: CC(CO)CBr; C[CH]CO + [CH2]Br; 376
- aminomethyl: CC(CO)CCN; C[CH]CO + [CH2]CN; 379

### Proton affinity

substituent: molecule; product; proton affinity (kJ/mol)
- trifluoromethyl: C=Cc1ncc(C(F)(F)F)cn1; C=Cc1ncc(C(F)(F)F)c[nH+]1; 879
- methylsulfonyl: C=Cc1ncc(S(C)(=O)=O)cn1; C=Cc1ncc(S(C)(=O)=O)c[nH+]1; 883
- mercapto: C=Cc1ncc(S)cn1; C=Cc1ncc(S)c[nH+]1; 910
- acetoxy: C=Cc1ncc(OC(C)=O)cn1; C=Cc1ncc(OC(C)=O)c[nH+]1; 920
- phenyl: C=Cc1ncc(-c2ccccc2)cn1; C=Cc1ncc(-c2ccccc2)c[nH+]1; 931

- trifluoromethyl: O=Cc1nccc(C(F)(F)F)n1; O=Cc1nc(C(F)(F)F)cc[nH+]1; 857
- chloro: O=Cc1nccc(Cl)n1; O=Cc1nc(Cl)cc[nH+]1; 879
- hydroxymethyl: O=Cc1nccc(CO)n1; O=Cc1nc(CO)cc[nH+]1; 907
- ethyl: CCc1ccnc(C=O)n1; CCc1cc[nH+]c(C=O)n1; 914
- phenyl: O=Cc1nccc(-c2ccccc2)n1; O=Cc1nc(-c2ccccc2)cc[nH+]1; 928